# Calculated reaction enthalpies from bond strengths (gas phase, 298.15 K, bond dissociation enthalpies in kcal/mol, from a machine-learned potential, ±0.5 kcal/mol)

O=C(S)C(=O)S + ClCl → 2 O=C(S)Cl; broken C-C in O=C(S)C(=O)S 68.2, Cl-Cl in ClCl 57.8; formed C-Cl in O=C(S)Cl 76.7, C-Cl in O=C(S)Cl 76.7; ΔH 126.0 - 153.4 = -27.4 kcal/mol

O=CC(=O)C(=O)CCO + S → O=CC(=O)C(=O)S + CCO; broken C-C in O=CC(=O)C(=O)CCO 77.2, S-H in S 90.9; formed C-S in O=CC(=O)C(=O)S 64.5, C-H in CCO 101.9; ΔH 168.1 - 166.4 = 1.7 kcal/mol

O=CC(=O)C(F)(F)F + [H][H] → FC(F)F + O=CC=O; broken C-C in O=CC(=O)C(F)(F)F 78.7, H-H in [H][H] 104.1; formed C-H in FC(F)F 106.6, C-H in O=CC=O 87.6; ΔH 182.8 - 194.2 = -11.4 kcal/mol

O=CC(=O)C1CO1 + [H][H] → C1CO1 + O=CC=O; broken C-C in O=CC(=O)C1CO1 85.5, H-H in [H][H] 104.1; formed C-H in C1CO1 103.9, C-H in O=CC=O 87.6; ΔH 189.6 - 191.5 = -1.9 kcal/mol